## Computed proton affinities (gas phase, 298.15 K, ±2 kJ/mol)

### C=COC(=O)C[SiH3]

ion formed,atom,proton affinity (kJ/mol)
C=COC(=[OH+])C[SiH3],O,825

### CN(C)C1=CC(=O)OC1=O

ion formed,atom,proton affinity (kJ/mol)
CN(C)C1=CC(=[OH+])OC1=O,O,863
C[NH+](C)C1=CC(=O)OC1=O,N,820